Car of single atoms of C, Cl and Mg, CCl12Mg12, computed

Start (Å):
Mg -7.10 -0.01 -0.11
Mg -2.91 0.02 -0.11
Cl -0.87 -0.14 0.03
Cl 1.27 -0.05 -0.05
Mg 3.40 -0.15 -0.02
Cl 5.34 0.02 0.01
Cl 7.01 0.46 -0.09
Cl 6.94 2.50 0.03
Mg 5.25 2.75 0.02
C 3.37 3.10 0.11
Mg 2.58 4.87 -0.05
Mg 0.92 5.56 -0.04
Cl -1.33 5.56 0.01
Mg -3.15 5.16 0.00
Cl -3.91 3.38 0.00
Cl -5.65 2.86 -0.09
Cl -7.03 2.03 -0.05
Cl -2.16 -2.15 0.03
Mg -6.26 -2.05 -0.09
Mg -5.06 -3.76 -0.05
Mg -3.30 -3.67 -0.01
Mg 6.18 -1.98 -0.02
Cl 2.32 -2.10 0.05
Mg 3.19 -3.86 0.05
Cl 5.12 -3.69 -0.03

Relaxed: Mg7Cl6 and CCl6Mg5
Energy released: 1539 kcal/mol, ±2%

Relaxed positions (Å):
Mg (-6.13, 2.92, 1.42); Mg (-3.17, -1.40, -2.53); Cl (-1.54, -0.04, -3.37); Cl (3.26, -0.29, -1.05); Mg (4.16, 1.09, 0.60); Cl (6.07, 2.55, 0.78); Cl (9.01, 0.41, 2.53); Cl (4.80, 6.12, 2.23); Mg (4.16, 4.16, 1.52); C (2.78, 2.65, 0.98); Mg (1.23, 1.58, -0.10); Mg (-1.30, 1.10, -1.22); Cl (-3.33, 2.39, -1.13); Mg (-4.76, 0.64, -0.43); Cl (-2.77, -0.90, -0.20); Cl (-5.35, -0.55, -2.47); Cl (-6.08, 5.08, 1.71); Cl (-3.25, -3.71, -2.85); Mg (-6.88, 0.15, 1.81); Mg (-6.23, -2.38, 0.63); Mg (-4.91, -4.19, -1.19); Mg (7.27, 0.40, 1.22); Cl (5.12, -0.61, 1.95); Mg (5.07, -1.99, -0.39); Cl (6.92, -0.51, -0.92)

Heated to 2200 K, 1.5 ps at each temperature: CCl12Mg9 and 3 Mg


House of single atoms of Cl, Cl16

Start (Å):
Cl -4.91 0.04 0.04
Cl -2.48 0.12 -0.04
Cl -0.33 -0.01 0.00
Cl 2.04 0.02 0.05
Cl 4.33 -0.04 -0.01
Cl 4.90 1.60 -0.07
Cl 4.89 4.06 -0.00
Cl 4.84 6.18 -0.01
Cl 3.39 7.90 0.05
Cl 1.90 9.65 -0.08
Cl 0.28 11.13 -0.11
Cl -1.45 9.85 0.05
Cl -2.99 8.43 -0.07
Cl -4.71 6.73 -0.06
Cl -4.81 4.52 -0.09
Cl -4.89 2.30 -0.03

Relaxed: 7 Cl2 (chlorine) and 2 Cl
Energy released: 6.1 eV, ±2%


House of single atoms of H, Na and O, Na4H6O5

Start (Å):
O (-3.59, -0.07, -0.03); H (-0.26, 0.03, -0.03); O (1.38, 0.03, -0.10); Na (3.08, 0.06, 0.04); Na (3.48, 1.30, -0.03); O (3.40, 2.88, -0.01); Na (3.43, 4.38, 0.10); O (2.42, 5.59, -0.09); H (1.32, 6.82, -0.06); Na (0.12, 7.88, 0.06); H (-1.01, 7.01, 0.02); H (-2.07, 5.90, -0.00); H (-3.28, 4.80, 0.07); O (-3.50, 3.23, -0.02); H (-3.52, 1.60, 0.02)

Relaxed: Na4H4O4 and H2O (water)
Energy released: 915 kcal/mol, ±2%

Heated to 2200 K, 1.5 ps at each temperature: Na4H4O5 and H2 (hydrogen)


Spring of single atoms of H, Na and O, Na8H8O9

Start (Å):
O (2.95, 0.06, -0.04); H (2.32, 1.70, 0.36); Na (0.74, 2.70, 0.75); O (-1.06, 2.78, 1.02); H (-2.48, 1.61, 1.55); Na (-2.87, -0.27, 1.91); O (-2.20, -1.81, 2.35); H (-0.53, -2.91, 2.74); Na (1.31, -2.67, 3.18); O (2.49, -1.28, 3.52); H (2.82, 0.51, 3.90); Na (2.04, 2.10, 4.26); O (0.28, 2.81, 4.69); H (-1.58, 2.43, 5.02); Na (-2.65, 1.10, 5.45); O (-2.73, -0.79, 5.76); H (-1.78, -2.30, 6.26); Na (-0.12, -2.91, 6.56); O (1.68, -2.36, 7.08); H (2.81, -0.78, 7.42); Na (2.74, 0.97, 7.80); O (1.61, 2.48, 8.33); H (-0.31, 2.82, 8.51); Na (-1.87, 2.12, 8.95); O (-2.89, 0.70, 9.34)

Relaxed: Na8H8O9
Energy released: 1236 kcal/mol, ±2%

Relaxed positions (Å):
O 1.27 1.43 1.51
H 1.96 0.99 2.16
Na -0.69 0.95 2.71
O -2.87 1.14 3.05
H -3.46 1.76 2.63
Na -3.01 -1.01 3.35
O -0.68 -1.32 3.27
H -0.72 -2.00 2.60
Na 1.52 -1.40 3.70
O 2.78 0.31 3.19
H 3.69 0.36 2.90
Na 2.04 1.09 5.17
O -0.08 2.02 4.72
H -0.00 2.80 4.18
Na -2.32 1.11 5.27
O -3.04 -1.10 5.48
H -3.65 -1.30 6.18
Na -0.85 -1.33 5.68
O 1.42 -1.26 5.96
H 2.10 -1.89 6.20
Na 1.13 -0.01 7.80
O 2.11 1.88 7.31
H 2.88 2.30 7.68
Na 0.11 2.64 6.86
O -0.92 0.68 7.13

Heated to 2200 K, 1.5 ps at each temperature: Na8H6O8 and H2O